Bond lengths and angles, computed (isolated molecules, atoms numbered as in the SMILES, hydrogens last)

CS(=O)(=O)[C@H](Br)CCc1ccccc1:

bond	length (Å)
C1-S2	1.764
S2=O3	1.435
S2=O4	1.431
S2-C5	1.798
C5-Br6	1.939
C5-C7	1.518
C7-C8	1.531
C8-C9	1.505
C9:C10	1.396
C10:C11	1.389
C11:C12	1.392
C12:C13	1.389
C13:C14	1.392
C14:C9	1.394

angle	value (degrees)
C1-S2-O3	108.0
C1-S2-O4	108.8
C1-S2-C5	104.8
O3-S2-O4	120.2
O3-S2-C5	104.9
O4-S2-C5	109.1
S2-C5-Br6	110.5
S2-C5-C7	108.9
Br6-C5-C7	112.0
C5-C7-C8	112.8
C7-C8-C9	112.4
C8-C9-C10	120.5
C8-C9-C14	120.8
C10-C9-C14	118.6

CSCCCCN=[N+]=[N-]:

bond	length (Å)
C1-S2	1.801
S2-C3	1.808
C3-C4	1.523
C4-C5	1.521
C5-C6	1.519
C6-N7	1.480
N7=N8	1.231
N8=N9	1.137

angle	value (degrees)
C1-S2-C3	100.0
S2-C3-C4	115.2
C3-C4-C5	113.5
C4-C5-C6	112.9
C5-C6-N7	113.1
C6-N7-N8	114.1
N7-N8-N9	173.8

N#Cc1ccc([C@H](O)/C=C\F)cc1:

bond	length (Å)
N1#C2	1.158
C2-C3	1.434
C3:C4	1.394
C4:C5	1.389
C5:C6	1.391
C6-C7	1.510
C7-O8	1.420
C7-C9	1.501
C9=C10	1.326
C10-F11	1.344
C6:C12	1.396
C12:C13	1.384
C13:C3	1.398

angle	value (degrees)
N1-C2-C3	179.8
C2-C3-C4	120.0
C2-C3-C13	119.9
C4-C3-C13	120.1
C3-C4-C5	119.9
C4-C5-C6	120.2
C5-C6-C7	121.6
C5-C6-C12	119.6
C7-C6-C12	118.8
C6-C7-O8	108.2
C6-C7-C9	110.6
O8-C7-C9	110.5
C7-C9-C10	124.7
C9-C10-F11	121.9